Reaction enthalpies from bond strengths, computed (gas phase, 298.15 K, bond dissociation enthalpies in kcal/mol, from a machine-learned potential, ±0.5 kcal/mol)

N#CCCCN + CCl → CC(CN)CC#N + Cl; broken C-H in N#CCCCN 101.1, C-Cl in CCl 83.6; formed C-C in CC(CN)CC#N 91.2, H-Cl in Cl 103.0; ΔH 184.7 - 194.2 = -9.5 kcal/mol